Isomers, calculated (isolated molecules, 298.15 K)

C14H22N2O3 (±1.2 kJ/mol)

isomer: ΔH relative to the lowest isomer listed (kJ/mol)
- Oc1ncc(CCC[C@H]2COC[C@H]3CCOC[C@H]23)[nH]1: 0.0
- Oc1ncc(CCC[C@H]2COC[C@@H]3CCOC[C@H]23)[nH]1: 1.1
- Oc1ncc(CCC[C@H]2COC[C@@H]3CCOC[C@@H]23)[nH]1: 4.8
- Oc1ncc(CCC[C@H]2COC[C@H]3CCOC[C@@H]23)[nH]1: 5.8

C9H14 (±0.8 kJ/mol)

- CC#C/C=C/C(C)(C)C: 0.0
- CC#C/C=C\C(C)(C)C: 6.5

C13H18SSi (±1 kJ/mol)

- C[Si](C)(C)[C@@H]1C=C[C@@H](c2cccs2)C=C1: 0.0
- C[Si](C)(C)[C@@H]1C=C[C@H](c2cccs2)C=C1: 0.9

C3H3F3O3 (±1.7 kJ/mol)

- FC(F)(F)[C@H]1OCOO1: 0.0
- FC(F)(F)O[C@H]1COO1: 37.3
- FC(F)(F)[C@H]1COOO1: 195.2

C8H15F3N2O3S (±3 kJ/mol)

- NS(=O)(=O)[C@H]1CCC[C@H](OC(F)(F)F)CCN1: 0.0
- CS(=O)(=O)[C@H](N)N1CC[C@H](C(F)(F)F)[C@H]1CO: 16.7

C7H8BrN (±0.8 kJ/mol)

- N#CC/C=C/[C@H]1C[C@@H]1Br: 0.0
- N#CC/C=C/[C@H]1C[C@H]1Br: 0.6
- N#CC/C=C\[C@H]1C[C@@H]1Br: 5.5
- N#CC/C=C\[C@H]1C[C@H]1Br: 8.2

C14H18BN7O2 (±1.4 kJ/mol)

- Cc1nccnc1/N=C(\NN)[C@]1(B(O)O)CCNc2cnccc21: 0.0
- Cc1nccnc1/N=C(/NN)[C@]1(B(O)O)CCNc2cnccc21: 36.6

C18H33BrN2O2S (±1.4 kJ/mol)

- C[C@H]([C@H]1C[C@H](S)C[C@@H]1CCO)[C@H]1CN[C@@]2(N)OCC[C@@]2(Br)C[C@H]1C: 0.0
- C[C@H]([C@H]1C[C@@H](S)C[C@H]1CCO)[C@@H]1CN[C@]2(N)OCC[C@@]2(Br)C[C@H]1C: 3.4
- C[C@H]([C@H]1C[C@H](S)C[C@@H]1CCO)[C@@H]1CN[C@@]2(N)OCC[C@]2(Br)C[C@@H]1C: 15.2
- C[C@H]([C@H]1C[C@@H](S)C[C@H]1CCO)[C@H]1CN[C@]2(N)OCC[C@@]2(Br)C[C@@H]1C: 25.3